Geometry, computed (gas phase, Å, at the energy minimum):

25
C7H14N4
H 0.3867 0.3009 -4.0830
H -0.0639 -1.4456 -1.6052
C 0.6033 -0.5628 -3.4540
C 0.7614 0.3496 3.1860
H 0.8207 -1.8606 1.6610
C -0.0929 0.6987 -1.3783
H 2.3610 -0.9826 1.5537
H 0.1841 -0.4423 3.6768
H -0.3524 1.5668 -1.9866
H 0.9561 0.8129 -1.0971
H 0.4530 -1.4596 -4.0527
N -2.2321 0.9769 -0.1801
H -1.3308 -0.6398 -2.4994
H 1.2694 -1.0146 0.1692
H 0.3680 1.3085 3.5106
C -0.5657 0.5079 1.2092
H 1.8033 0.2678 3.4895
C 1.3150 -0.9691 1.2532
N -1.6516 0.6461 1.9709
N 0.7015 0.2602 1.7364
H 1.6579 -0.5157 -3.1795
H -3.5436 1.1198 1.3710
C -0.2800 -0.5661 -2.2160
N -2.6025 0.9252 1.0869
C -0.9258 0.7176 -0.1425
SMILES: CCCc1n[nH]nc1N(C)C

22
C6H10F2N4
H -2.7148 -1.5124 0.9585
H 1.9308 -2.1227 0.3002
H -3.0022 1.8823 -2.4107
C 2.1044 -1.3138 -0.4094
H 3.1090 -0.0098 0.9802
C -1.7163 -1.1855 1.2270
C 1.0120 0.3844 1.1272
H 3.0008 -1.5499 -0.9801
N -0.2828 1.4269 -0.7333
H 1.2644 -1.2945 -1.1042
N -1.9998 1.8699 -2.3341
F -0.8549 -2.2242 1.1743
C -1.5308 1.1945 -1.2329
C 2.2515 0.0201 0.3071
H 2.4345 0.8151 -0.4155
F -1.6978 -0.7446 2.5038
N -2.2175 0.2481 -0.6264
H 0.8129 -0.3828 1.8737
H 1.1789 1.3229 1.6563
H -1.5768 2.7744 -2.4510
N -1.3233 -0.1599 0.3345
C -0.1822 0.5615 0.2546
SMILES: CCCc1nc(N)nn1C(F)F

24
C9H12ClNO
Cl 4.2515 1.4248 -1.4788
H -3.4576 -1.3993 0.8880
C 0.7290 0.9419 0.3358
H 2.9819 3.0593 -0.3235
H -0.1577 1.5887 2.1829
C -0.7030 -1.1272 0.5706
H -0.4297 -2.1576 0.7975
H -2.8109 -2.8994 0.2316
N 1.3914 -1.1814 -0.6052
C 0.5325 -0.4215 0.0902
C 2.7900 0.7234 -0.8692
H -2.0621 -0.0939 -0.7463
C 1.9002 1.5207 -0.1541
H -1.4161 -1.5875 -1.3935
H -3.8283 -1.8663 -0.7703
H -0.0718 2.8327 0.9420
C -3.0487 -1.8633 -0.0100
H 3.1841 -1.2362 -1.6317
C -0.2513 1.7753 1.1121
O 2.1368 2.8279 0.0804
C -1.8077 -1.1245 -0.4866
H -1.2753 1.5474 0.8239
C 2.4969 -0.6123 -1.0756
H -1.0740 -0.6716 1.4898
SMILES: CCCc1ncc(Cl)c(O)c1C

21
C6H9ClN4O
N 1.5117 0.5634 1.3576
H -0.6797 -1.8802 -1.2191
C -0.7202 0.2580 -1.3700
H -2.1195 -1.1475 -0.5373
H 3.6682 0.7829 3.7468
H 0.0018 0.3072 -2.1847
O 3.7437 0.0124 1.3309
C -1.4249 -1.0994 -1.3787
N 1.2842 0.2463 0.0852
Cl -2.0973 1.4739 1.4854
H 1.9638 1.1734 3.6701
H -1.4541 1.0508 -1.5275
C -0.5057 0.9865 1.1373
C -0.0033 0.5070 -0.0924
H -2.9365 -0.5816 -2.8387
C -2.1688 -1.3398 -2.6827
H -2.6546 -2.3138 -2.6857
N 2.8080 0.8461 3.2391
C 2.8136 0.4366 1.9567
N 0.4556 1.0207 2.0393
H -1.4858 -1.3029 -3.5315
SMILES: CCCc1nn(C(N)=O)nc1Cl

16
C4H8N4
N 1.5173 0.0884 -2.4750
C 0.7092 0.0324 0.9973
H 1.6277 -0.3833 1.4106
H -2.0344 0.4930 1.2822
C 0.9459 0.3569 -0.4337
C -1.7778 -0.4066 0.7221
H -0.2019 -1.8731 0.6192
C -0.4378 -0.9655 1.1763
H 0.8865 1.9546 -2.9977
N 0.9883 1.2757 -2.2631
H -2.5739 -1.1343 0.8690
N 0.6127 1.5040 -1.0136
H -0.4906 -1.2432 2.2296
N 1.4974 -0.5154 -1.3154
H -1.7579 -0.1425 -0.3349
H 0.4893 0.9588 1.5270
SMILES: CCCc1nn[nH]n1

18
C6H8FN3
C -1.4113 0.9765 2.4788
H 0.4782 -0.8864 1.6357
H -1.7775 -0.2965 0.7791
C 1.1135 0.0978 -2.5264
H -2.4308 1.3526 2.5407
N 0.6869 -1.7618 -0.6787
C -1.0869 0.4964 1.0730
N 0.9312 -2.1645 -1.9308
C 0.3447 -0.0330 0.9737
C 0.6661 -0.4586 -0.4201
H 1.3448 -1.5990 -3.8681
C 1.1473 -1.2572 -2.8639
H -1.3076 0.1668 3.2009
H -0.7383 1.7798 2.7792
H 1.0419 0.7533 1.2661
H -1.2120 1.3114 0.3584
N 0.8748 0.5222 -1.3286
F 1.3350 1.0001 -3.4689
SMILES: CCCc1nncc(F)n1